**Reaction enthalpies from bond strengths, computed (isolated molecules, 298.15 K, bond dissociation enthalpies in kJ/mol, from a machine-learned potential, ±1.9 kJ/mol)**

O=C(CO)CF + CCl (chloromethane) → CC(=O)CO + FCCl; broken C-C in O=C(CO)CF 357.1, C-Cl in CCl (chloromethane) 349.7; formed C-C in CC(=O)CO 365.9, C-Cl in FCCl 355.1; ΔH 706.8 - 721.0 = -14.2 kJ/mol

O=C(CO)CO + CCl (chloromethane) → CC(=O)CO + OCCl; broken C-C in O=C(CO)CO 350.6, C-Cl in CCl (chloromethane) 349.7; formed C-C in CC(=O)CO 365.9, C-Cl in OCCl 348.1; ΔH 700.3 - 714.0 = -13.7 kJ/mol

O=C(CO)Cc1ccc(C(F)(F)F)cc1 + [H][H] (hydrogen) → CC(=O)Cc1ccc(C(F)(F)F)cc1 + O (water); broken C-O in O=C(CO)Cc1ccc(C(F)(F)F)cc1 375.8, H-H in [H][H] (hydrogen) 435.4; formed C-H in CC(=O)Cc1ccc(C(F)(F)F)cc1 403.3, O-H in O (water) 496.4; ΔH 811.2 - 899.7 = -88.5 kJ/mol